**Conformers (computed, isolated molecules, atoms numbered as in the SMILES, hydrogens last, ±0.004 eV)**

C[C@@]12S[C@@H]([C@@H](c3cncnn3)C(F)(F)F)N[C@@H]1OS[C@@H]2C(N)=O:

{"conformer": "1", "shape": "S3-C4-C5-C6 60°; C4-C5-C6-C7 65°; C4-C5-C12-F13 178°; S19-C20-C21-N22 0°; C20-C21-N22-H34 -11°", "relative_energy_ev": 0.000}
{"conformer": "2", "shape": "S3-C4-C5-C6 58°; C4-C5-C6-C7 63°; C4-C5-C12-F13 -64°; S19-C20-C21-N22 -1°; C20-C21-N22-H34 -174°", "relative_energy_ev": 0.000}
{"conformer": "3", "shape": "S3-C4-C5-C6 166°; C4-C5-C6-C7 54°; C4-C5-C12-F13 60°; S19-C20-C21-N22 -2°; C20-C21-N22-H34 -11°", "relative_energy_ev": 0.107}
{"conformer": "4", "shape": "S3-C4-C5-C6 57°; C4-C5-C6-C7 -128°; C4-C5-C12-F13 -70°; S19-C20-C21-N22 44°; C20-C21-N22-H34 7°; hydrogen bond N16-H···N11 2.09 Å", "relative_energy_ev": 0.136}

C[C@@]12S[C@@H]([C@@H](c3cncnn3)C(F)(F)F)N[C@H]1OS[C@@H]2C(N)=O:

{"conformer": "1", "shape": "S3-C4-C5-C6 61°; C4-C5-C6-C7 -128°; C4-C5-C12-F13 -70°; S19-C20-C21-N22 -23°; C20-C21-N22-H34 176°; hydrogen bond N16-H···N11 2.16 Å", "relative_energy_ev": 0.000}
{"conformer": "2", "shape": "S3-C4-C5-C6 58°; C4-C5-C6-C7 -131°; C4-C5-C12-F13 169°; S19-C20-C21-N22 136°; C20-C21-N22-H34 10°; hydrogen bond N16-H···N11 2.17 Å", "relative_energy_ev": 0.079}
{"conformer": "3", "shape": "S3-C4-C5-C6 163°; C4-C5-C6-C7 70°; C4-C5-C12-F13 -58°; S19-C20-C21-N22 -23°; C20-C21-N22-H34 17°", "relative_energy_ev": 0.086}
{"conformer": "4", "shape": "S3-C4-C5-C6 68°; C4-C5-C6-C7 71°; C4-C5-C12-F13 -59°; S19-C20-C21-N22 -19°; C20-C21-N22-H34 13°", "relative_energy_ev": 0.087}
{"conformer": "5", "shape": "S3-C4-C5-C6 67°; C4-C5-C6-C7 70°; C4-C5-C12-F13 60°; S19-C20-C21-N22 139°; C20-C21-N22-H34 7°", "relative_energy_ev": 0.155}